# Conformers of CC#C[C@@H](O)/C=C\C(=O)c1ccc([N+](=O)[O-])cc1 (computed, gas phase, atoms numbered as in the SMILES, hydrogens last, machine-learned potential, ±0.4 kJ/mol)

conformer: shape | energy above the lowest (kJ/mol)
1: C3-C4-O5-H23 -168°; C3-C4-C6-C7 159°; C6-C7-C8-O9 26°; C7-C8-C10-C11 19°; C12-C13-N14-O15 -179°; hydrogen bond O5-H···O9 2.05 Å | 0.0
2: C3-C4-O5-H23 -167°; C3-C4-C6-C7 160°; C6-C7-C8-O9 25°; C7-C8-C10-C11 20°; C12-C13-N14-O15 0°; hydrogen bond O5-H···O9 2.05 Å | 0.0
3: C3-C4-O5-H23 63°; C3-C4-C6-C7 -53°; C6-C7-C8-O9 -46°; C7-C8-C10-C11 164°; C12-C13-N14-O15 -1°; hydrogen bond O5-H···O9 1.96 Å | 1.6
4: C3-C4-O5-H23 62°; C3-C4-C6-C7 -56°; C6-C7-C8-O9 -37°; C7-C8-C10-C11 165°; C12-C13-N14-O15 2°; hydrogen bond O5-H···O9 1.93 Å | 1.6
5: C3-C4-O5-H23 60°; C3-C4-C6-C7 -83°; C6-C7-C8-O9 1°; C7-C8-C10-C11 24°; C12-C13-N14-O15 -180°; hydrogen bond O5-H···O9 1.82 Å | 4.9